Calculated bond lengths and angles (gas phase, atoms numbered as in the SMILES, hydrogens last)

Cc1ccc(S)[nH]1

bond: length (Å)
C1-C2: 1.489
C2:C3: 1.377
C3:C4: 1.420
C4:C5: 1.375
C5-S6: 1.745
C5:N7: 1.377
N7:C2: 1.367

angle: value (degrees)
C1-C2-C3: 130.9
C1-C2-N7: 122.0
C3-C2-N7: 107.2
C2-C3-C4: 107.9
C3-C4-C5: 107.3
C4-C5-S6: 130.9
C4-C5-N7: 107.4
S6-C5-N7: 121.6
C5-N7-C2: 110.2

Clc1ccc(Br)[nH]1

bond: length (Å)
Cl1-C2: 1.705
C2:C3: 1.368
C3:C4: 1.426
C4:C5: 1.368
C5-Br6: 1.859
C5:N7: 1.368
N7:C2: 1.368

angle: value (degrees)
Cl1-C2-C3: 130.7
Cl1-C2-N7: 120.1
C3-C2-N7: 109.1
C2-C3-C4: 106.8
C3-C4-C5: 106.8
C4-C5-Br6: 130.7
C4-C5-N7: 109.0
Br6-C5-N7: 120.3
C5-N7-C2: 108.2

Clc1ccc(Cc2ccccc2)[nH]1

bond: length (Å)
Cl1-C2: 1.708
C2:C3: 1.367
C3:C4: 1.426
C4:C5: 1.373
C5-C6: 1.494
C6-C7: 1.510
C7:C8: 1.397
C8:C9: 1.388
C9:C10: 1.393
C10:C11: 1.388
C11:C12: 1.394
C5:N13: 1.374
N13:C2: 1.366
C12:C7: 1.392

angle: value (degrees)
Cl1-C2-C3: 130.5
Cl1-C2-N13: 120.3
C3-C2-N13: 109.1
C2-C3-C4: 106.1
C3-C4-C5: 108.2
C4-C5-C6: 131.5
C4-C5-N13: 107.3
C6-C5-N13: 121.1
C5-C6-C7: 112.8
C6-C7-C8: 120.3
C6-C7-C12: 120.9
C8-C7-C12: 118.8
C7-C8-C9: 120.6
C8-C9-C10: 120.2

Fc1ccc(S)[nH]1

bond: length (Å)
F1-C2: 1.325
C2:C3: 1.364
C3:C4: 1.426
C4:C5: 1.373
C5-S6: 1.742
C5:N7: 1.384
N7:C2: 1.354

angle: value (degrees)
F1-C2-C3: 130.3
F1-C2-N7: 119.0
C3-C2-N7: 110.7
C2-C3-C4: 105.4
C3-C4-C5: 108.3
C4-C5-S6: 130.9
C4-C5-N7: 107.4
S6-C5-N7: 121.6
C5-N7-C2: 108.2